# Conformers (computed, isolated molecules, atoms numbered as in the SMILES, hydrogens last, from a machine-learned potential, ±0.1 kcal/mol)

## N#C[C@H]1SCC[C@H]2Cc3ccc(C(N)=O)cc3[C@]21/C=N/O

{"conformer": "1", "shape": "C11-C12-C13-N14 160°; C12-C13-N14-H32 -23°; C17-C18-C19-N20 101°; C19-N20-O21-H36 -177°", "relative_energy_kcal_per_mol": 0.00}
{"conformer": "2", "shape": "C11-C12-C13-N14 -162°; C12-C13-N14-H32 22°; C17-C18-C19-N20 100°; C19-N20-O21-H36 -176°", "relative_energy_kcal_per_mol": 0.16}
{"conformer": "3", "shape": "C11-C12-C13-N14 -20°; C12-C13-N14-H32 -172°; C17-C18-C19-N20 103°; C19-N20-O21-H36 -179°", "relative_energy_kcal_per_mol": 0.21}
{"conformer": "4", "shape": "C11-C12-C13-N14 20°; C12-C13-N14-H32 22°; C17-C18-C19-N20 -114°; C19-N20-O21-H36 -180°", "relative_energy_kcal_per_mol": 0.83}
{"conformer": "5", "shape": "C11-C12-C13-N14 157°; C12-C13-N14-H32 -20°; C17-C18-C19-N20 133°; C19-N20-O21-H36 177°", "relative_energy_kcal_per_mol": 1.31}

## N#C[C@H]1SCC[C@H]2Cc3ccc(C(N)=O)cc3[C@]21/C=N\O

{"conformer": "1", "shape": "C11-C12-C13-N14 -162°; C12-C13-N14-H32 172°; C17-C18-C19-N20 -49°; C19-N20-O21-H36 -180°; C2 on C3 axial; C8 on C7 axial; C17 on C18 equatorial; C19 on C18 axial", "relative_energy_kcal_per_mol": 0.00}
{"conformer": "2", "shape": "C11-C12-C13-N14 -18°; C12-C13-N14-H32 -172°; C17-C18-C19-N20 -55°; C19-N20-O21-H36 178°", "relative_energy_kcal_per_mol": 1.21}
{"conformer": "3", "shape": "C11-C12-C13-N14 166°; C12-C13-N14-H32 -17°; C17-C18-C19-N20 -173°; C19-N20-O21-H36 -179°", "relative_energy_kcal_per_mol": 1.29}
{"conformer": "4", "shape": "C11-C12-C13-N14 -161°; C12-C13-N14-H32 172°; C17-C18-C19-N20 -54°; C19-N20-O21-H36 179°", "relative_energy_kcal_per_mol": 1.53}

## N#C[C@H]1SCC[C@H]2Cc3ccc(C(N)=O)cc3[C@@]21/C=N/O

{"conformer": "1", "shape": "C11-C12-C13-N14 -173°; C12-C13-N14-H32 176°; C17-C18-C19-N20 93°; C19-N20-O21-H36 -180°; C2 on C3 equatorial; C8 on C7 equatorial; C17 on C18 equatorial; C19 on C18 axial", "relative_energy_kcal_per_mol": 0.00}
{"conformer": "2", "shape": "C11-C12-C13-N14 169°; C12-C13-N14-H32 -174°; C17-C18-C19-N20 14°; C19-N20-O21-H36 177°; C2 on C3 equatorial; C8 on C7 equatorial; C17 on C18 equatorial; C19 on C18 axial", "relative_energy_kcal_per_mol": 0.13}
{"conformer": "3", "shape": "C11-C12-C13-N14 24°; C12-C13-N14-H32 172°; C17-C18-C19-N20 96°; C19-N20-O21-H36 -179°; C2 on C3 equatorial; C8 on C7 equatorial; C17 on C18 equatorial; C19 on C18 axial", "relative_energy_kcal_per_mol": 1.37}
{"conformer": "4", "shape": "C11-C12-C13-N14 -178°; C12-C13-N14-H32 180°; C17-C18-C19-N20 -112°; C19-N20-O21-H36 180°; C2 on C3 equatorial; C8 on C7 equatorial; C17 on C18 equatorial; C19 on C18 axial", "relative_energy_kcal_per_mol": 1.60}
{"conformer": "5", "shape": "C11-C12-C13-N14 -19°; C12-C13-N14-H32 -172°; C17-C18-C19-N20 17°; C19-N20-O21-H36 175°; C2 on C3 equatorial; C8 on C7 equatorial; C17 on C18 equatorial; C19 on C18 axial", "relative_energy_kcal_per_mol": 2.09}

## N#C[C@H]1SCCCS[C@H]1C#Cc1cc2nocc2cn1

{"conformer": "1", "shape": "differs in other angles", "relative_energy_kcal_per_mol": 0.00}
{"conformer": "2", "shape": "differs in other angles", "relative_energy_kcal_per_mol": 1.18}
{"conformer": "3", "shape": "differs in other angles", "relative_energy_kcal_per_mol": 2.38}
{"conformer": "4", "shape": "differs in other angles", "relative_energy_kcal_per_mol": 2.97}
{"conformer": "5", "shape": "differs in other angles", "relative_energy_kcal_per_mol": 3.23}

## N#C[C@H]1SCS[C@H]2[C@H]1CCC[C@@H]2NC(=O)c1ccncc1

{"conformer": "1", "shape": "C11-C12-N13-C14 77°; C12-N13-C14-O15 -7°; N13-C14-C16-C17 18°; C2 on C3 axial; C12 on C7 equatorial; C9 on C8 equatorial; S6 on C7 equatorial; C3 on C8 equatorial; N13 on C12 equatorial", "relative_energy_kcal_per_mol": 0.00}
{"conformer": "2", "shape": "C11-C12-N13-C14 -68°; C12-N13-C14-O15 7°; N13-C14-C16-C17 -150°; C2 on C3 axial; C12 on C7 equatorial; C9 on C8 equatorial; S6 on C7 equatorial; C3 on C8 equatorial; N13 on C12 equatorial", "relative_energy_kcal_per_mol": 1.55}
{"conformer": "3", "shape": "C11-C12-N13-C14 82°; C12-N13-C14-O15 -154°; N13-C14-C16-C17 -135°; C2 on C3 axial; C12 on C7 equatorial; C9 on C8 equatorial; S6 on C7 equatorial; C3 on C8 equatorial; N13 on C12 equatorial", "relative_energy_kcal_per_mol": 4.57}
{"conformer": "4", "shape": "C11-C12-N13-C14 77°; C12-N13-C14-O15 -9°; N13-C14-C16-C17 21°", "relative_energy_kcal_per_mol": 5.71}
{"conformer": "5", "shape": "C11-C12-N13-C14 76°; C12-N13-C14-O15 -7°; N13-C14-C16-C17 -161°", "relative_energy_kcal_per_mol": 6.32}

## N#C[C@H]1SCS[C@H]2[C@@H]1CCC[C@H]2NC(=O)c1ccncc1

{"conformer": "1", "shape": "C11-C12-N13-C14 -77°; C12-N13-C14-O15 -4°; N13-C14-C16-C17 -162°", "relative_energy_kcal_per_mol": 0.00}
{"conformer": "2", "shape": "C11-C12-N13-C14 -84°; C12-N13-C14-O15 -1°; N13-C14-C16-C17 -20°", "relative_energy_kcal_per_mol": 0.06}
{"conformer": "3", "shape": "C11-C12-N13-C14 -137°; C12-N13-C14-O15 7°; N13-C14-C16-C17 -19°", "relative_energy_kcal_per_mol": 0.67}
{"conformer": "4", "shape": "C11-C12-N13-C14 -76°; C12-N13-C14-O15 10°; N13-C14-C16-C17 162°", "relative_energy_kcal_per_mol": 1.29}
{"conformer": "5", "shape": "C11-C12-N13-C14 -83°; C12-N13-C14-O15 -6°; N13-C14-C16-C17 -160°", "relative_energy_kcal_per_mol": 2.58}